Isomers, computed (isolated molecules, 298.15 K)

C11H12O2S (±0.2 kcal/mol):

| isomer | relative enthalpy (kcal/mol) |
| --- | --- |
| COC(=O)C/C=C/c1cccc(S)c1 | 0.0 |
| COC(=O)C/C=C\c1cccc(S)c1 | 0.4 |

C6H12N2S2 (±0.5 kcal/mol):

| isomer | relative enthalpy (kcal/mol) |
| --- | --- |
| C1NC[C@H]2CNCS[C@@H]2S1 | 0.0 |
| CS[C@@H]1NCC[C@@]2(S)N[C@@H]12 | 18.0 |

C7H13NO (±0.19 kcal/mol):

| isomer | relative enthalpy (kcal/mol) |
| --- | --- |
| C1C[C@@H]2CC[C@@H]2CNO1 | 0.0 |
| C1C[C@@H]2CC[C@H]2CNO1 | 0.1 |